Calculated bonds broken and formed (isolated molecules, 298.15 K, bond dissociation enthalpies in kJ/mol, ±2 kJ/mol)

CC(C)c1ncc(Cl)cn1 + OO -> O + CC(C)c1ncc(Cl)c(O)n1
Broken: H-C in CC(C)c1ncc(Cl)cn1 448.3, O-O in OO 209.5
Formed: H-O in O 496.4, C-O in CC(C)c1ncc(Cl)c(O)n1 481.7
ΔH = 657.8 - 978.1 = -320.3 kJ/mol

CC(C)c1ncc(F)cn1 + ClCl -> CC(CCl)c1ncc(F)cn1 + Cl
Broken: C-H in CC(C)c1ncc(F)cn1 428.9, Cl-Cl in ClCl 242.0
Formed: C-Cl in CC(CCl)c1ncc(F)cn1 360.5, H-Cl in Cl 431.1
ΔH = 670.9 - 791.6 = -120.7 kJ/mol

CCc1cnc(C#N)nc1 + BrBr -> CC(Br)c1cnc(C#N)nc1 + Br
Broken: C-H in CCc1cnc(C#N)nc1 364.7, Br-Br in BrBr 192.5
Formed: C-Br in CC(Br)c1cnc(C#N)nc1 235.6, H-Br in Br 364.7
ΔH = 557.2 - 600.3 = -43.1 kJ/mol

CCc1cnc(C(=O)O)nc1 + [H][H] -> CCc1cncnc1 + O=CO
Broken: C-C in CCc1cnc(C(=O)O)nc1 415.9, H-H in [H][H] 435.4
Formed: C-H in CCc1cncnc1 456.4, C-H in O=CO 411.6
ΔH = 851.3 - 868.0 = -16.7 kJ/mol

CCc1cnc(C(N)=O)nc1 + Br -> CCBr + NC(=O)c1ncccn1
Broken: C-C in CCc1cnc(C(N)=O)nc1 439.8, Br-H in Br 364.7
Formed: C-Br in CCBr 296.5, C-H in NC(=O)c1ncccn1 480.4
ΔH = 804.5 - 776.9 = 27.6 kJ/mol